Computed isomers (gas phase, 298.15 K):

**C5H9Cl2N (±0.4 kcal/mol)**

isomer: ΔH relative to the lowest isomer listed (kcal/mol)
- Cl[C@@H]1CCC[C@H](Cl)N1: 0.0
- C[C@@H]1[C@@H](Cl)CN[C@@H]1Cl: 5.2
- ClC1CCN(Cl)CC1: 27.8

**C11H12O4S (±0.7 kcal/mol)**

- O=C(OC1(C(=O)O)CCCC1)c1ccsc1: 0.0
- CS(=O)(=O)CC(=O)/C=C(\O)c1ccccc1: 23.9
- C=C[C@@H](OC(C)=O)OC(=O)Cc1cccs1: 24.0
- CC(=O)CC(=O)c1cccc(S(C)(=O)=O)c1: 25.8
- CS(=O)(=O)C(=O)CCC(=O)c1ccccc1: 31.4

**C16H13NO (±0.8 kcal/mol)**

- O=Cc1cc2cccc(Cc3ccccc3)c2[nH]1: 0.0
- COc1ccc2ccc(-c3ccccc3)nc2c1: 6.6
- C#CCNC(=O)c1cccc(-c2ccccc2)c1: 35.9
- C#C[C@@H](NC(=O)c1ccccc1)c1ccccc1: 38.9
- N#Cc1ccc(/C(=C/c2ccco2)C2CC2)cc1: 53.8

**C5H7ClF3NO (±0.5 kcal/mol)**

- FC(F)(F)N1CCO[C@@H](Cl)C1: 0.0
- CO/C(CC(F)(F)F)=N/CCl: 4.5

**C13H15NO3 (±0.7 kcal/mol)**

- O=C(O)[C@@H]1CCN(Cc2ccccc2)C(=O)C1: 0.0
- CC(=O)ON1CC[C@@H](c2ccccc2)CC1=O: 39.6

**C16H26N2O3S (±0.3 kcal/mol)**

- O=C(NC1CCC1)N[C@@H]1C[C@@H]2CCCCCS[C@@]23OOC[C@@H]13: 0.0
- O=C(NC1CCC1)N[C@@H]1C[C@H]2CCCCCS[C@@]23OOC[C@@H]13: 1.1
- O=C(NC1CCC1)N[C@@H]1C[C@@H]2CCCCCS[C@]23OOC[C@H]13: 1.2
- O=C(NC1CCC1)N[C@@H]1C[C@H]2CCCCCS[C@@]23OOC[C@H]13: 19.5

**C5H8F2OS (±0.19 kcal/mol)**

- CSCO/C=C/C(F)F: 0.0
- CSCO/C=C\C(F)F: 0.6

**C13H24N4O2S (±0.3 kcal/mol)**

- CO[C@@H]1CCCN[C@@H]1NC(=O)[C@@]12CCCS[C@@H]1NCN2: 0.0
- CO[C@@H]1CCCN[C@@H]1NC(=O)[C@]12CCCS[C@@H]1NCN2: 3.2
- CO[C@@H]1CCCN[C@H]1NC(=O)[C@@]12CCCS[C@@H]1NCN2: 3.9
- CO[C@@H]1CCCN[C@@H]1NC(=O)[C@@]12CCCS[C@H]1NCN2: 8.3